Relaxed molecules, calculated positions (Å). Atoms in the order of the SMILES, hydrogens last

# CS/C=C/CBr

Angles: C1–S2–C3 100°, S2–C3–C4 124°, C3–C4–C5 122°, C4–C5–Br6 111°

| atom | x (Å) | y (Å) | z (Å) |
| --- | --- | --- | --- |
| C1 | 0.377 | 0.980 | -2.539 |
| S2 | -0.849 | 1.151 | -1.230 |
| C3 | -0.109 | 0.155 | -0.004 |
| C4 | -0.648 | -0.075 | 1.198 |
| C5 | 0.032 | -0.912 | 2.210 |
| Br6 | -0.974 | -2.570 | 2.544 |
| H7 | 0.012 | 1.558 | -3.383 |
| H8 | 1.337 | 1.378 | -2.223 |
| H9 | 0.478 | -0.060 | -2.839 |
| H10 | 0.847 | -0.284 | -0.269 |
| H11 | -1.610 | 0.346 | 1.463 |
| H12 | 0.087 | -0.438 | 3.185 |
| H13 | 1.019 | -1.228 | 1.891 |

# C[Si](C)(C)C[C@H](O)[C@H](O)S(C)(=O)=O

Angles: C1–Si2–C3 110°, C1–Si2–C4 110°, C1–Si2–C5 109°, C3–Si2–C4 109°, C3–Si2–C5 111°, C4–Si2–C5 107°, Si2–C5–C6 114°, C5–C6–O7 113°, C5–C6–C8 116°, O7–C6–C8 108°, C6–C8–O9 110°, C6–C8–S10 111°, O9–C8–S10 109°, C8–S10–C11 104°, C8–S10–O12 107°, C8–S10–O13 109°, C11–S10–O12 108°, C11–S10–O13 108°, O12–S10–O13 119°

| atom | x (Å) | y (Å) | z (Å) |
| --- | --- | --- | --- |
| C1 | 0.337 | -0.961 | -3.035 |
| Si2 | 1.338 | -0.922 | -1.457 |
| C3 | 2.560 | 0.486 | -1.511 |
| C4 | 2.257 | -2.533 | -1.238 |
| C5 | 0.172 | -0.739 | 0.017 |
| C6 | -0.929 | 0.287 | -0.187 |
| O7 | -0.437 | 1.575 | -0.545 |
| C8 | -1.905 | 0.465 | 0.986 |
| O9 | -2.777 | 1.526 | 0.737 |
| S10 | -1.001 | 0.791 | 2.531 |
| C11 | -2.212 | 1.529 | 3.579 |
| O12 | 0.001 | 1.791 | 2.240 |
| O13 | -0.601 | -0.458 | 3.112 |
| H14 | 0.986 | -1.111 | -3.898 |
| H15 | -0.198 | -0.021 | -3.183 |
| H16 | -0.395 | -1.771 | -3.026 |
| H17 | 2.055 | 1.429 | -1.718 |
| H18 | 3.305 | 0.322 | -2.290 |
| H19 | 3.089 | 0.586 | -0.562 |
| H20 | 2.974 | -2.687 | -2.046 |
| H21 | 1.576 | -3.385 | -1.228 |
| H22 | 2.811 | -2.540 | -0.297 |
| H23 | -0.287 | -1.711 | 0.222 |
| H24 | 0.765 | -0.495 | 0.902 |
| H25 | -1.557 | -0.011 | -1.029 |
| H26 | 0.114 | 1.874 | 0.193 |
| H27 | -2.478 | -0.443 | 1.171 |
| H28 | -2.273 | 2.141 | 0.185 |
| H29 | -3.043 | 0.838 | 3.698 |
| H30 | -1.702 | 1.676 | 4.529 |
| H31 | -2.539 | 2.470 | 3.154 |